**Conformers (calculated, gas phase, atoms numbered as in the SMILES, hydrogens last, from a machine-learned potential, ±0.4 kJ/mol)**

**N#Cc1ccc(CC(=N)OCCN)cc1**

conformer: shape, ΔE (kJ/mol)
1: C5-C6-C7-C8 -89°; C6-C7-C8-N9 1°; C7-C8-O10-C11 -179°; C8-O10-C11-C12 180°; O10-C11-C12-N13 -64°, 0.00
2: C5-C6-C7-C8 -85°; C6-C7-C8-N9 120°; C7-C8-O10-C11 175°; C8-O10-C11-C12 -170°; O10-C11-C12-N13 64°, 2.35
3: C5-C6-C7-C8 78°; C6-C7-C8-N9 -112°; C7-C8-O10-C11 -170°; C8-O10-C11-C12 81°; O10-C11-C12-N13 58°, 3.60
4: C5-C6-C7-C8 -99°; C6-C7-C8-N9 109°; C7-C8-O10-C11 179°; C8-O10-C11-C12 -180°; O10-C11-C12-N13 -65°, 3.98
5: C5-C6-C7-C8 85°; C6-C7-C8-N9 -113°; C7-C8-O10-C11 -177°; C8-O10-C11-C12 180°; O10-C11-C12-N13 63°, 4.26

**CCCN(C=O)CC**

1: C1-C2-C3-N4 -62°; C2-C3-N4-C5 111°; C3-N4-C5-O6 -180°; C3-N4-C7-C8 102°, 0.00
2: C1-C2-C3-N4 64°; C2-C3-N4-C5 -106°; C3-N4-C5-O6 -178°; C3-N4-C7-C8 89°, 0.23
3: C1-C2-C3-N4 179°; C2-C3-N4-C5 85°; C3-N4-C5-O6 2°; C3-N4-C7-C8 -77°, 1.23
4: C1-C2-C3-N4 -178°; C2-C3-N4-C5 80°; C3-N4-C5-O6 -2°; C3-N4-C7-C8 66°, 1.48
5: C1-C2-C3-N4 -59°; C2-C3-N4-C5 -87°; C3-N4-C5-O6 -177°; C3-N4-C7-C8 86°, 4.87

**CC(=O)OCC(=O)OC(C)=O**

1: C1-C2-O4-C5 -177°; C2-O4-C5-C6 68°; O4-C5-C6-O7 14°; C5-C6-O8-C9 166°; C6-O8-C9-C10 -38°, 0.00
2: C1-C2-O4-C5 -179°; C2-O4-C5-C6 61°; O4-C5-C6-O7 -160°; C5-C6-O8-C9 -162°; C6-O8-C9-C10 37°, 0.54
3: C1-C2-O4-C5 -177°; C2-O4-C5-C6 69°; O4-C5-C6-O7 18°; C5-C6-O8-C9 -28°; C6-O8-C9-C10 172°, 1.10
4: C1-C2-O4-C5 179°; C2-O4-C5-C6 69°; O4-C5-C6-O7 -158°; C5-C6-O8-C9 58°; C6-O8-C9-C10 -172°, 4.08

**COC(=O)[C@@H]1CC[C@@H]([Si](C)(C)C)C[C@@H]1C(=O)N[C@]1(C)CCCCS1**

1: C1-O2-C3-O4 0°; O2-C3-C5-C6 -32°; C7-C8-Si9-C10 -54°; C13-C14-C15-O16 -2°; C14-C15-N17-C18 -174°; C3 on C5 equatorial; Si9 on C8 equatorial; C15 on C14 axial; N17 on C18 equatorial; C19 on C18 axial; hydrogen bond N17-H···O4 1.97 Å, 0.00
2: C1-O2-C3-O4 2°; O2-C3-C5-C6 -160°; C7-C8-Si9-C10 61°; C13-C14-C15-O16 45°; C14-C15-N17-C18 -180°; C3 on C5 equatorial; Si9 on C8 equatorial; C15 on C14 axial; N17 on C18 equatorial; C19 on C18 axial; hydrogen bond N17-H···O4 2.06 Å, 0.87
3: C1-O2-C3-O4 -3°; O2-C3-C5-C6 -23°; C7-C8-Si9-C10 -63°; C13-C14-C15-O16 -114°; C14-C15-N17-C18 -178°, 4.16
4: C1-O2-C3-O4 -2°; O2-C3-C5-C6 152°; C7-C8-Si9-C10 175°; C13-C14-C15-O16 -167°; C14-C15-N17-C18 -174°, 6.41
5: C1-O2-C3-O4 -3°; O2-C3-C5-C6 -21°; C7-C8-Si9-C10 -63°; C13-C14-C15-O16 -118°; C14-C15-N17-C18 178°, 6.98